Computed bond dissociation enthalpy by substituent (isolated molecules, 298.15 K, machine-learned potential, ±0.02 eV):

substituent,molecule,product,bond dissociation enthalpy (eV)
phenyl,CN(C)CCCCc1ccccc1,CN(C)CC[CH]Cc1ccccc1 + [H],4.298
isopropyl,CC(C)CCCCN(C)C,CC(C)C[CH]CCN(C)C + [H],4.277
amino,CN(C)CCCCN,CN(C)CC[CH]CN + [H],4.304
ethynyl,C#CCCCCN(C)C,C#CC[CH]CCN(C)C + [H],4.342
acetoxy,CC(=O)OCCCCN(C)C,CC(=O)OC[CH]CCN(C)C + [H],4.297
formyl,CN(C)CCCCC=O,CN(C)CC[CH]CC=O + [H],4.273
bromo,CN(C)CCCCBr,CN(C)CC[CH]CBr + [H],4.176
methylthio,CSCCCCN(C)C,CSC[CH]CCN(C)C + [H],4.178